Bonds broken and formed (computed, isolated molecules, 298.15 K, bond dissociation enthalpies in kcal/mol, ±0.5 kcal/mol)

NCCOC(=O)CO + hydrogen sulfide (S) → NCCS + O=C(O)CO: ΔH -3.9 kcal/mol
  broken: C-O in NCCOC(=O)CO 93.7, S-H in hydrogen sulfide (S) 90.9
  formed: C-S in NCCS 75.9, O-H in O=C(O)CO 112.6

NCOC(=O)CC=O + methane (C) → COCN + O=CCC=O: ΔH 32.0 kcal/mol
  broken: O-C in NCOC(=O)CC=O 99.6, C-H in methane (C) 104.7
  formed: O-C in COCN 83.2, C-H in O=CCC=O 89.1

NCOC(=O)CCO + hydrogen sulfide (S) → NCS + O=C(O)CCO: ΔH -0.5 kcal/mol
  broken: C-O in NCOC(=O)CCO 89.0, S-H in hydrogen sulfide (S) 90.9
  formed: C-S in NCS 69.1, O-H in O=C(O)CCO 111.3